Bonds broken and formed (calculated, isolated molecules, 298.15 K, bond dissociation enthalpies in kJ/mol, machine-learned potential, ±2 kJ/mol)

CC(O)C(=O)OCO + methane, C → methanol, CO + COC(=O)C(C)O
Broken: O-C in CC(O)C(=O)OCO 422.0, C-H in methane, C 438.0
Formed: O-C in methanol, CO 384.1, C-H in COC(=O)C(C)O 418.2
ΔH = 860.0 - 802.3 = 57.7 kJ/mol

CCC(O)C(=O)OCC#N + hydrogen chloride, Cl → N#CCCl + CCC(O)C(=O)O
Broken: C-O in CCC(O)C(=O)OCC#N 326.6, Cl-H in hydrogen chloride, Cl 431.1
Formed: C-Cl in N#CCCl 297.3, O-H in CCC(O)C(=O)O 467.4
ΔH = 757.7 - 764.7 = -7.0 kJ/mol

CCC(O)C(=O)OCC(=O)OC + water, O → CCC(O)C(=O)O + COC(=O)CO
Broken: C-O in CCC(O)C(=O)OCC(=O)OC 433.0, O-H in water, O 496.4
Formed: C-O in CCC(O)C(=O)O 462.0, O-H in COC(=O)CO 459.6
ΔH = 929.4 - 921.6 = 7.8 kJ/mol

CCC(O)C(=O)OCC(C)C + ammonia, N → CCC(O)C(N)=O + CC(C)CO
Broken: C-O in CCC(O)C(=O)OCC(C)C 425.5, N-H in ammonia, N 448.6
Formed: C-N in CCC(O)C(N)=O 422.3, O-H in CC(C)CO 437.0
ΔH = 874.1 - 859.3 = 14.8 kJ/mol

CCC(O)C(=O)OCC1CC1 + water, O → hydroxycyclopropane, OC1CC1 + CCC(O)C(=O)OC
Broken: C-C in CCC(O)C(=O)OCC1CC1 418.1, O-H in water, O 496.4
Formed: C-O in hydroxycyclopropane, OC1CC1 429.6, C-H in CCC(O)C(=O)OC 418.0
ΔH = 914.5 - 847.6 = 66.9 kJ/mol